# Enthalpies of isomers, calculated (gas phase, 298.15 K)

## C15H21N3O2S3 (±4 kJ/mol)

| isomer | relative enthalpy (kJ/mol) |
| --- | --- |
| C#C[C@H]1S[C@H](C(C)=O)[C@@H](NC(=O)[C@@H]2C[C@H]3CSS[C@H]32)C[C@H]1NN | 139 |
| C=CN1CS[C@]2(S(N)(=O)=O)CCN[C@@H](Sc3ccccc3)C[C@H]12 | 0 |

## C8H14FNO (±0.9 kJ/mol)

| isomer | relative enthalpy (kJ/mol) |
| --- | --- |
| CN(C)[C@H]1CCC(=O)[C@@H](F)C1 | 5 |
| CN(C)[C@H]1CCC(=O)[C@H](F)C1 | 0 |

## C11H11ClSSi (±3 kJ/mol)

| isomer | relative enthalpy (kJ/mol) |
| --- | --- |
| Clc1ccc([SiH2]Cc2cccs2)cc1 | 16 |
| Clc1ccc(C[SiH2]c2cccs2)cc1 | 0 |